Enthalpies of homolysis, computed (gas phase, 298.15 K, from a machine-learned potential, ±0.6 kcal/mol):

COc1cccc(N(C)C)c1N:

bond	radicals formed	enthalpy of homolysis (kcal/mol)
C-H	COc1c[c]cc(N(C)C)c1N + hydrogen atom ([H])	112.9
C-H	COc1cc[c]c(N(C)C)c1N + hydrogen atom ([H])	112.8
C-H	COc1[c]ccc(N(C)C)c1N + hydrogen atom ([H])	112.8
C-N	COc1[c]c(N(C)C)ccc1 + amino radical ([NH2])	103.5
C-O	methoxy radical (C[O]) + CN(C)c1ccc[c]c1N	102.1
C-H	[CH2]Oc1cccc(N(C)C)c1N + hydrogen atom ([H])	97.4
C-N	COc1ccc[c]c1N + C[N]C	95.7
C-H	[CH2]N(C)c1cccc(OC)c1N + hydrogen atom ([H])	92.2
N-H	COc1cccc(N(C)C)c1[NH] + hydrogen atom ([H])	91.8
C-N	C[N]c1cccc(OC)c1N + methyl radical ([CH3])	64.6
C-O	methyl radical ([CH3]) + CN(C)c1cccc([O])c1N	55.8

CSc1ccc2c(Cc3ccccc3)c[nH]c2c1:

bond	radicals formed	enthalpy of homolysis (kcal/mol)
C-H	CSc1ccc2c(Cc3ccccc3)[c][nH]c2c1 + hydrogen atom ([H])	119.3
C-H	CSc1[c]cc2c(Cc3ccccc3)c[nH]c2c1 + hydrogen atom ([H])	113.6
C-H	CSc1[c]c2[nH]cc(Cc3ccccc3)c2cc1 + hydrogen atom ([H])	113.0
C-H	CSc1c[c]c2c(Cc3ccccc3)c[nH]c2c1 + hydrogen atom ([H])	112.9
C-H	CSc1ccc2c(Cc3cc[c]cc3)c[nH]c2c1 + hydrogen atom ([H])	112.8
C-H	CSc1ccc2c(Cc3[c]cccc3)c[nH]c2c1 + hydrogen atom ([H])	112.5
C-H	CSc1ccc2c(Cc3c[c]ccc3)c[nH]c2c1 + hydrogen atom ([H])	112.4
C-C	CSc1ccc2[c]c[nH]c2c1 + benzyl radical ([CH2]c1ccccc1)	98.5
C-H	[CH2]Sc1ccc2c(Cc3ccccc3)c[nH]c2c1 + hydrogen atom ([H])	93.3
C-C	[CH2]c1c[nH]c2cc(SC)ccc12 + phenyl radical ([c]1ccccc1)	90.5
N-H	CSc1ccc2c(c1)[N]C=C2Cc1ccccc1 + hydrogen atom ([H])	88.4
C-S	C[S] + [c]1ccc2c(Cc3ccccc3)c[nH]c2c1	86.4
C-H	CSc1ccc2c([CH]c3ccccc3)c[nH]c2c1 + hydrogen atom ([H])	81.3
C-S	methyl radical ([CH3]) + [S]c1ccc2c(Cc3ccccc3)c[nH]c2c1	64.3

CC(=O)CC=C(c1ccncc1)C1CC1:

bond	radicals formed	enthalpy of homolysis (kcal/mol)
C-H	CC(=O)CC=C(c1[c]cncc1)C1CC1 + hydrogen atom ([H])	113.1
C-C	CC(=O)CC=[C]C1CC1 + [c]1ccncc1	111.5
C-H	CC(=O)CC=C(c1ccncc1)C1[CH]C1 + hydrogen atom ([H])	109.0
C-H	CC(=O)C[C]=C(c1ccncc1)C1CC1 + hydrogen atom ([H])	108.7
C-H	CC(=O)CC=C(c1c[c]ncc1)C1CC1 + hydrogen atom ([H])	107.2
C-C	CC(=O)CC=[C]c1ccncc1 + [CH]1CC1	103.0
C-H	[CH2]C(=O)CC=C(c1ccncc1)C1CC1 + hydrogen atom ([H])	96.5
C-C	[CH2]C(C)=O + [CH]=C(c1ccncc1)C1CC1	94.9
C-H	CC(=O)CC=C([C]1CC1)c1ccncc1 + hydrogen atom ([H])	94.6
C-C	methyl radical ([CH3]) + O=[C]CC=C(c1ccncc1)C1CC1	84.5
C-H	CC(=O)[CH]C=C(c1ccncc1)C1CC1 + hydrogen atom ([H])	77.2
C-C	acetyl radical (C[C]=O) + [CH2]C=C(c1ccncc1)C1CC1	64.6

C#CCCC(O)OC:

bond	radicals formed	enthalpy of homolysis (kcal/mol)
C-H	[C]#CCCC(O)OC + hydrogen atom ([H])	133.4
C-C	[C]#C + [CH2]CC(O)OC	125.4
O-H	C#CCCC([O])OC + hydrogen atom ([H])	105.8
C-H	C#CC[CH]C(O)OC + hydrogen atom ([H])	101.7
C-O	C#CCC[CH]OC + hydroxyl radical ([OH])	99.6
C-H	C#CCCC(O)O[CH2] + hydrogen atom ([H])	98.0
C-H	C#CCC[C](O)OC + hydrogen atom ([H])	96.9
C-C	C#CC[CH2] + CO[CH]O	90.8
C-O	C#CCC[CH]O + methoxy radical (C[O])	90.2
C-H	C#C[CH]CC(O)OC + hydrogen atom ([H])	89.2
C-O	C#CCCC([O])O + methyl radical ([CH3])	83.7
C-C	C#C[CH2] + [CH2]C(O)OC	80.6

CC(=O)NCC(O)COC(C)=O:

bond	radicals formed	enthalpy of homolysis (kcal/mol)
N-H	CC(=O)[N]CC(O)COC(C)=O + hydrogen atom ([H])	108.9
O-H	CC(=O)NCC([O])COC(C)=O + hydrogen atom ([H])	107.8
C-O	CC(=O)NCC(O)C[O] + acetyl radical (C[C]=O)	99.7
C-N	CC([NH])=O + [CH2]C(O)COC(C)=O	99.0
C-H	CC(=O)NCC(O)[CH]OC(C)=O + hydrogen atom ([H])	98.9
C-H	[CH2]C(=O)OCC(O)CNC(C)=O + hydrogen atom ([H])	98.5
C-H	[CH2]C(=O)NCC(O)COC(C)=O + hydrogen atom ([H])	98.4
C-N	acetyl radical (C[C]=O) + CC(=O)OCC(O)C[NH]	97.8
C-O	CC(=O)NC[CH]COC(C)=O + hydroxyl radical ([OH])	97.1
C-H	CC(=O)N[CH]C(O)COC(C)=O + hydrogen atom ([H])	93.6
C-C	CC(=O)NCC(O)CO[C]=O + methyl radical ([CH3])	92.5
C-H	CC(=O)NC[C](O)COC(C)=O + hydrogen atom ([H])	91.4
C-O	[CH2]C(O)CNC(C)=O + CC([O])=O	90.7
C-C	methyl radical ([CH3]) + CC(=O)OCC(O)CN[C]=O	88.9
C-C	CC(=O)NC[CH]O + [CH2]OC(C)=O	85.0
C-C	[CH2]NC(C)=O + CC(=O)OC[CH]O	79.0

CN(C)c1cccc(C(=O)OCF)c1:

bond	radicals formed	enthalpy of homolysis (kcal/mol)
C-H	CN(C)c1cc[c]c(C(=O)OCF)c1 + hydrogen atom ([H])	114.8
C-F	[CH2]OC(=O)c1cccc(N(C)C)c1 + fluorine atom ([F])	114.6
C-H	CN(C)c1c[c]cc(C(=O)OCF)c1 + hydrogen atom ([H])	112.6
C-H	CN(C)c1[c]c(C(=O)OCF)ccc1 + hydrogen atom ([H])	112.5
C-H	CN(C)c1[c]ccc(C(=O)OCF)c1 + hydrogen atom ([H])	111.4
C-C	CN(C)c1c[c]ccc1 + O=[C]OCF	108.1
C-H	CN(C)c1cccc(C(=O)O[CH]F)c1 + hydrogen atom ([H])	101.1
C-N	C[N]C + O=C(OCF)c1c[c]ccc1	95.6
C-O	CN(C)c1cccc([C]=O)c1 + [O]CF	94.7
C-O	CN(C)c1cccc(C([O])=O)c1 + [CH2]F	93.4
C-H	[CH2]N(C)c1cccc(C(=O)OCF)c1 + hydrogen atom ([H])	90.2
C-N	methyl radical ([CH3]) + C[N]c1cccc(C(=O)OCF)c1	71.1

COC1COC(N(C)C)C1:

bond	radicals formed	enthalpy of homolysis (kcal/mol)
C-H	COC1[CH]C(N(C)C)OC1 + hydrogen atom ([H])	99.5
C-H	[CH2]OC1COC(N(C)C)C1 + hydrogen atom ([H])	96.1
C-H	CO[C]1COC(N(C)C)C1 + hydrogen atom ([H])	95.5
C-H	[CH2]N(C)C1CC(OC)CO1 + hydrogen atom ([H])	92.9
C-H	COC1CO[C](N(C)C)C1 + hydrogen atom ([H])	92.7
C-H	COC1[CH]OC(N(C)C)C1 + hydrogen atom ([H])	92.4
C-O	methoxy radical (C[O]) + CN(C)C1C[CH]CO1	84.5
C-O	methyl radical ([CH3]) + CN(C)C1CC([O])CO1	82.9
C-N	C[N]C1CC(OC)CO1 + methyl radical ([CH3])	80.1
C-N	COC1C[CH]OC1 + C[N]C	79.9

O=C(O)c1c[nH]c2cc(CO)ccc12:

bond	radicals formed	enthalpy of homolysis (kcal/mol)
C-H	O=C(O)c1[c][nH]c2cc(CO)ccc12 + hydrogen atom ([H])	120.1
C-C	O=[C]O + OCc1ccc2[c]c[nH]c2c1	116.5
C-H	O=C(O)c1c[nH]c2cc(CO)c[c]c12 + hydrogen atom ([H])	114.5
C-H	O=C(O)c1c[nH]c2[c]c(CO)ccc12 + hydrogen atom ([H])	114.2
C-H	O=C(O)c1c[nH]c2cc(CO)[c]cc12 + hydrogen atom ([H])	113.1
O-H	[O]C(=O)c1c[nH]c2cc(CO)ccc12 + hydrogen atom ([H])	109.5
C-O	O=[C]c1c[nH]c2cc(CO)ccc12 + hydroxyl radical ([OH])	108.6
O-H	[O]Cc1ccc2c(C(=O)O)c[nH]c2c1 + hydrogen atom ([H])	104.2
C-C	O=C(O)c1c[nH]c2c[c]ccc12 + [CH2]O	99.4
N-H	O=C(O)C1=C[N]c2cc(CO)ccc21 + hydrogen atom ([H])	94.4
C-H	O=C(O)c1c[nH]c2cc([CH]O)ccc12 + hydrogen atom ([H])	82.5
C-O	[CH2]c1ccc2c(C(=O)O)c[nH]c2c1 + hydroxyl radical ([OH])	80.9